Conformers (computed, isolated molecules, atoms numbered as in the SMILES, hydrogens last, from a machine-learned potential, ±0.004 eV):

COC[C@@H]1C=C[C@@H](N)C=C1

| conformer | shape | ΔE (eV) |
| --- | --- | --- |
| 1 | C1-O2-C3-C4 -178°; O2-C3-C4-C5 -172°; C6-C7-N8-H20 -173° | 0.000 |
| 2 | C1-O2-C3-C4 -80°; O2-C3-C4-C5 -60°; C6-C7-N8-H20 55° | 0.054 |
| 3 | C1-O2-C3-C4 180°; O2-C3-C4-C5 63°; C6-C7-N8-H20 56° | 0.057 |
| 4 | C1-O2-C3-C4 -178°; O2-C3-C4-C5 -172°; C6-C7-N8-H20 -178° | 0.105 |
| 5 | C1-O2-C3-C4 73°; O2-C3-C4-C5 47°; C6-C7-N8-H20 -60° | 0.116 |

COC(CN(C)C)(OC)[N+](=O)[O-]

| conformer | shape | ΔE (eV) |
| --- | --- | --- |
| 1 | C1-O2-C3-C4 -176°; O2-C3-C4-N5 87°; C3-C4-N5-C6 171°; O2-C3-O8-C9 -175°; O2-C3-N10-O11 -99° | 0.000 |
| 2 | C1-O2-C3-C4 -57°; O2-C3-C4-N5 -34°; C3-C4-N5-C6 172°; O2-C3-O8-C9 57°; O2-C3-N10-O11 -7° | 0.034 |
| 3 | C1-O2-C3-C4 166°; O2-C3-C4-N5 62°; C3-C4-N5-C6 -92°; O2-C3-O8-C9 163°; O2-C3-N10-O11 -172° | 0.041 |
| 4 | C1-O2-C3-C4 -65°; O2-C3-C4-N5 -54°; C3-C4-N5-C6 75°; O2-C3-O8-C9 -38°; O2-C3-N10-O11 -143° | 0.126 |
| 5 | C1-O2-C3-C4 57°; O2-C3-C4-N5 165°; C3-C4-N5-C6 -78°; O2-C3-O8-C9 -43°; O2-C3-N10-O11 131° | 0.128 |

CC(=O)C[C@H](N)C(=O)NCCCl

| conformer | shape | ΔE (eV) |
| --- | --- | --- |
| 1 | C1-C2-C4-C5 -179°; C2-C4-C5-N6 -67°; C4-C5-N6-H19 69°; C4-C5-C7-O8 -33°; C5-C7-N9-C10 -177° | 0.000 |
| 2 | C1-C2-C4-C5 -180°; C2-C4-C5-N6 -66°; C4-C5-N6-H19 -46°; C4-C5-C7-O8 -36°; C5-C7-N9-C10 177° | 0.041 |
| 3 | C1-C2-C4-C5 -135°; C2-C4-C5-N6 -165°; C4-C5-N6-H19 -47°; C4-C5-C7-O8 -23°; C5-C7-N9-C10 -177° | 0.043 |
| 4 | C1-C2-C4-C5 -171°; C2-C4-C5-N6 -68°; C4-C5-N6-H19 54°; C4-C5-C7-O8 -72°; C5-C7-N9-C10 -176°; hydrogen bond N6-H···O3 2.24 Å | 0.063 |
| 5 | C1-C2-C4-C5 173°; C2-C4-C5-N6 -155°; C4-C5-N6-H19 163°; C4-C5-C7-O8 101°; C5-C7-N9-C10 176°; hydrogen bond N9-H···O3 2.02 Å | 0.086 |

CC(=O)CC[C@H](O)[C@@H](O)NC(C)=O

| conformer | shape | ΔE (eV) |
| --- | --- | --- |
| 1 | C1-C2-C4-C5 -161°; C2-C4-C5-C6 83°; C4-C5-C6-O7 61°; C5-C6-O7-H22 169°; C5-C6-C8-O9 84°; hydrogen bond O7-H···O13 1.78 Å; hydrogen bond O9-H···O7 1.99 Å | 0.000 |
| 2 | C1-C2-C4-C5 179°; C2-C4-C5-C6 -65°; C4-C5-C6-O7 81°; C5-C6-O7-H22 -23°; C5-C6-C8-O9 -41°; hydrogen bond O7-H···O3 1.84 Å; hydrogen bond O9-H···O13 1.99 Å | 0.060 |
| 3 | C1-C2-C4-C5 -166°; C2-C4-C5-C6 72°; C4-C5-C6-O7 -16°; C5-C6-O7-H22 -85°; C5-C6-C8-O9 -56°; hydrogen bond O9-H···O13 2.23 Å; hydrogen bond N10-H···O3 2.04 Å | 0.061 |
| 4 | C1-C2-C4-C5 -55°; C2-C4-C5-C6 -65°; C4-C5-C6-O7 61°; C5-C6-O7-H22 173°; C5-C6-C8-O9 85°; hydrogen bond O7-H···O13 1.78 Å; hydrogen bond O9-H···O7 2.06 Å | 0.139 |
| 5 | C1-C2-C4-C5 -160°; C2-C4-C5-C6 67°; C4-C5-C6-O7 -165°; C5-C6-O7-H22 60°; C5-C6-C8-O9 86°; hydrogen bond O9-H···O7 1.94 Å | 0.147 |